Computed geometry (gas phase, Å, at the energy minimum):

28
C12H14O2
O 1.4383 -0.4022 1.4600
O 3.9313 0.7085 1.3227
H 5.5351 1.5685 -0.4265
C -1.8202 -1.1781 -0.1444
C -4.4747 -0.5413 0.4825
C -3.4486 -0.2236 1.3693
H 0.3130 0.3016 -1.5763
C 3.5535 1.2609 0.3064
C 1.2859 0.2135 0.2532
H 4.3099 1.2176 -1.6751
H -5.4991 -0.2981 0.7266
H 1.7435 2.2206 0.8026
C -4.1733 -1.1751 -0.7158
C 0.4462 -0.2688 -0.6669
H -2.6219 -1.9888 -1.9579
C -2.1326 -0.5371 1.0567
C -2.8522 -1.4911 -1.0245
H 0.0507 -2.0939 0.3360
H -0.3533 -2.1130 -1.3773
C 2.0715 1.4814 0.0648
H 1.8916 1.8861 -0.9280
H -3.6765 0.2666 2.3057
C -0.3819 -1.5044 -0.4722
H -4.9630 -1.4260 -1.4103
C 4.5114 1.7426 -0.7406
H 2.3028 -0.1416 1.8133
H 4.3467 2.8041 -0.9285
H -1.3339 -0.2888 1.7444

Structure: CC(=O)C/C(O)=C/Cc1ccccc1

28
C12H14O2
C -0.4201 0.4919 -2.5969
H 1.3838 -2.9846 1.6280
C -1.4895 2.1851 -1.2693
C -1.4855 1.3642 -2.3907
H 0.1527 -1.1459 2.9173
H -0.4434 2.7739 0.5097
H -2.5650 -2.1955 0.0655
C -0.4338 2.1324 -0.3631
C 1.7789 1.2097 0.4361
H -2.3132 2.8639 -1.0968
H -2.5800 -0.8252 1.2106
C -1.9801 -1.3878 0.4936
H 3.2918 -0.4425 0.4132
H -0.1675 0.0820 1.6799
C 0.6360 1.2597 -0.5568
O -0.5088 -3.1195 1.2151
C 1.5776 -1.1242 1.3429
H -0.4088 -0.1516 -3.4656
H 2.6048 1.8063 0.0451
C -0.7654 -1.9306 1.1802
C 0.6274 0.4373 -1.6850
C 0.1727 -0.9361 1.8440
H -2.3039 1.4002 -3.0956
C 2.2915 -0.1774 0.7280
O 2.1170 -2.3529 1.5781
H -1.6706 -0.6846 -0.2822
H 1.4404 -0.2598 -1.8385
H 1.4613 1.7116 1.3531

Structure: CC(=O)C/C(O)=C\Cc1ccccc1

23
C7H13NO2
H -2.4572 -0.8152 -0.5706
H 2.0839 -0.6001 -2.6697
H -1.8799 -1.9698 0.6183
H 3.4224 0.3511 -0.1319
N 1.4491 0.3671 -0.9282
C -2.6169 -0.1303 1.4370
H 2.2432 -1.5887 -1.2048
H -1.4458 1.4625 2.2059
H -3.6372 -1.7025 0.4253
H 1.2247 -0.5622 1.0365
C -1.2606 0.5042 1.7230
O -3.6015 0.2307 2.0390
O -0.9651 1.4986 -0.4158
C 0.7724 0.0962 0.2993
H 0.6416 -1.2919 -1.9107
C 1.6156 -0.8477 -1.7183
H 2.5920 1.9203 -0.1230
H 3.2024 1.2522 -1.6448
C -0.4130 0.6778 0.5134
C -2.6585 -1.2343 0.4156
H -0.3117 1.5208 -1.1356
H -0.7393 -0.1437 2.4309
C 2.7393 1.0049 -0.6907

Structure: CC(=O)C/C(O)=C/N(C)C

16
C5H8O3
C 0.0543 0.7564 -0.9723
C -0.0516 -0.4871 1.1218
O -2.3707 0.0744 0.9801
H 0.5956 -2.1843 1.7378
C 1.0793 0.2509 -1.9415
H -0.0616 1.6417 0.9565
O 0.9726 -1.3589 1.4229
O -1.0681 1.0794 -1.3157
H 0.6539 0.1625 -2.9358
H 1.9291 0.9341 -1.9561
H 1.4524 -0.7142 -1.5966
H -2.1091 0.6070 0.2126
C -1.3454 -0.7533 1.3283
C 0.4320 0.7870 0.4944
H -1.6708 -1.6559 1.8289
H 1.5079 0.8604 0.6347

Structure: CC(=O)C/C(O)=C\O

22
C9H10O3
C 2.0557 -1.4853 0.0209
O 3.2269 -1.2836 -0.2385
C -2.1943 2.1281 -0.3935
C 1.3146 -2.6870 -0.4793
H 3.2010 0.6380 0.0366
H -3.4420 -0.7915 0.4683
C 1.3290 0.8680 0.2182
C -1.1288 1.3258 -0.1075
H 0.9298 -3.2524 0.3702
C -3.3704 1.3417 -0.1893
H 0.5204 2.5799 -0.5987
H 1.9630 -3.3111 -1.0854
H 0.2595 -0.8079 1.0207
O 2.5792 1.3813 0.0613
H 1.7909 -0.4202 1.8296
H -2.1370 3.1551 -0.7077
H -4.3940 1.6449 -0.3167
O -1.5778 0.0859 0.2569
H 0.4508 -2.3563 -1.0572
C 0.2830 1.6129 -0.1756
C -2.9409 0.1202 0.2024
C 1.2814 -0.4866 0.8643

Structure: CC(=O)C/C(O)=C\c1ccco1

18
C6H10O2
H -0.7991 -0.6180 1.2639
O -0.8727 1.9010 -1.9230
C -0.0797 0.1933 1.3655
H 1.0786 -2.4013 0.8138
C -1.6161 -0.2421 -1.3437
C -0.1956 1.1631 0.2253
H -0.3631 2.6655 -1.6419
H 1.2532 -1.2871 -0.5340
C 1.3312 -0.3712 1.4019
O 2.1795 0.1011 2.1251
H 2.6815 -1.7265 0.4439
C -0.8432 0.9611 -0.9275
H -1.1742 -0.6658 -2.2453
H 0.3335 2.1022 0.3545
H -0.2561 0.7014 2.3122
H -2.6385 0.0450 -1.5860
C 1.6168 -1.5177 0.4671
H -1.6359 -1.0040 -0.5718

Structure: CC(=O)C/C=C(\C)O